**Enthalpies of isomers (calculated, gas phase, 298.15 K)**

C7H11BO3 (±0.2 kcal/mol)

| isomer | enthalpy above the lowest of these (kcal/mol) |
| --- | --- |
| CC(=O)C/C=C\C=C/B(O)O | 2.4 |
| CC(=O)C/C=C/C=C\B(O)O | 0.7 |
| CC(=O)C/C=C\C=C\B(O)O | 0.3 |
| CC(=O)C/C=C/C=C/B(O)O | 0.0 |

C8H13NO (±0.5 kcal/mol)

| isomer | enthalpy above the lowest of these (kcal/mol) |
| --- | --- |
| C1C[C@@H]2[C@H]3CCO[C@@]23CN1 | 21.7 |
| COC(C)(C)c1cc[nH]c1 | 0.0 |

C12H14 (±0.2 kcal/mol)

| isomer | enthalpy above the lowest of these (kcal/mol) |
| --- | --- |
| C=C/C=C\CCc1ccccc1 | 0.6 |
| C=C/C=C/CCc1ccccc1 | 0.0 |

C5H9NOS (±0.4 kcal/mol)

| isomer | enthalpy above the lowest of these (kcal/mol) |
| --- | --- |
| C=CCSC(=O)CN | 30.1 |
| CCC[C@@](O)(S)C#N | 26.0 |
| C1N[C@@H]2SCC[C@@H]2O1 | 25.5 |
| C/C=N/C(=O)CSC | 25.0 |
| CSN1CCCC1=O | 15.4 |
| NC(=O)[C@@H]1CCSC1 | 0.0 |